## Calculated acidities (isolated molecules, 298.15 K, machine-learned potential, ±2 kJ/mol)

### NC=CC=Cc1ccco1

ion formed: atom | deprotonation enthalpy (kJ/mol)
[NH-]C=CC=Cc1ccco1: N | 1478

### CC(=O)NN1CC(F)CC1=O

CC(=O)[N-]N1CC(F)CC1=O: N | 1434
CC(=O)NN1CC(F)[CH-]C1=O: C | 1466
[CH2-]C(=O)NN1CC(F)CC1=O: C | 1525

### OCC(Br)c1ccc(Cl)cc1

[O-]CC(Br)c1ccc(Cl)cc1: O | 1499

### NC(C(=O)OCC=O)[N+](=O)[O-]

N[C-](C(=O)OCC=O)[N+](=O)[O-]: C | 1396
NC(C(=O)O[CH-]C=O)[N+](=O)[O-]: C | 1455